Calculated positions (Å), relaxed molecules. Atoms in the order of the SMILES, hydrogens last

**FC(F)(F)CC(=S)OCOc1ccccc1**

atom	x (Å)	y (Å)	z (Å)
F1	0.737	0.090	4.505
C2	0.055	-0.321	3.433
F3	0.092	0.665	2.531
F4	-1.218	-0.474	3.800
C5	0.653	-1.605	2.899
C6	-0.050	-2.092	1.658
S7	-1.242	-3.200	1.663
O8	0.444	-1.480	0.589
C9	-0.144	-1.801	-0.688
O10	0.540	-1.103	-1.652
C11	0.221	0.227	-1.830
C12	0.692	0.797	-3.008
C13	0.421	2.129	-3.279
C14	-0.319	2.895	-2.381
C15	-0.776	2.315	-1.206
C16	-0.506	0.979	-0.916
H17	1.699	-1.403	2.676
H18	0.572	-2.350	3.684
H19	-1.206	-1.550	-0.650
H20	-0.004	-2.861	-0.873
H21	1.258	0.183	-3.693
H22	0.785	2.569	-4.196
H23	-0.531	3.932	-2.594
H24	-1.340	2.902	-0.495
H25	-0.839	0.558	0.021

Double bond: C6=S7
Aromatic bonds: C11:C12, C11:C16, C12:C13, C13:C14, C14:C15, C15:C16

Angles: F1–C2–F3 107°, F1–C2–F4 108°, F1–C2–C5 110°, F3–C2–F4 107°, F3–C2–C5 112°, F4–C2–C5 112°, C2–C5–C6 112°, C5–C6–S7 124°, C5–C6–O8 110°, S7–C6–O8 126°, C6–O8–C9 117°, O8–C9–O10 108°, C9–O10–C11 118°, O10–C11–C12 115°, O10–C11–C16 124°, C12–C11–C16 121°, C11–C12–C13 120°, C12–C13–C14 120°, C13–C14–C15 119°, C14–C15–C16 121°, C11–C16–C15 119°

**O=C(O)C/C=C/O[N+](=O)[O-]**

atom	x (Å)	y (Å)	z (Å)
O1	0.404	0.691	2.566
C2	-0.588	0.103	2.232
O3	-1.367	-0.576	3.095
C4	-1.145	0.039	0.832
C5	-0.196	0.611	-0.169
C6	0.113	-0.029	-1.287
O7	0.883	0.632	-2.234
N8	1.883	-0.206	-2.823
O9	2.524	0.371	-3.649
O10	1.947	-1.341	-2.436
H11	-0.963	-0.471	3.966
H12	-2.085	0.595	0.845
H13	-1.402	-0.994	0.602
H14	0.238	1.580	0.030
H15	-0.241	-1.009	-1.569

Double bonds: O1=C2, C5=C6, N8=O9

Angles: O1–C2–O3 123°, O1–C2–C4 126°, O3–C2–C4 111°, C2–C4–C5 112°, C4–C5–C6 122°, C5–C6–O7 118°, C6–O7–N8 113°, O7–N8–O9 112°, O7–N8–O10 117°, O9–N8–O10 131°

**C=CCO/C=C\c1ccncc1**

atom	x (Å)	y (Å)	z (Å)
C1	-0.589	3.111	-0.436
C2	0.325	3.388	0.491
C3	1.172	2.366	1.183
O4	0.871	1.036	0.791
C5	-0.227	0.509	1.381
C6	-0.776	-0.663	1.033
C7	-0.372	-1.578	-0.029
C8	0.709	-1.368	-0.894
C9	0.986	-2.316	-1.870
N10	0.290	-3.442	-2.053
C11	-0.740	-3.638	-1.224
C12	-1.103	-2.755	-0.220
H13	-1.163	3.901	-0.896
H14	-0.781	2.096	-0.752
H15	0.504	4.414	0.793
H16	2.223	2.515	0.938
H17	1.071	2.461	2.268
H18	-0.650	1.097	2.188
H19	-1.634	-0.959	1.621
H20	1.322	-0.487	-0.809
H21	1.818	-2.162	-2.544
H22	-1.302	-4.551	-1.374
H23	-1.950	-2.979	0.414

Double bonds: C1=C2, C5=C6
Aromatic bonds: C7:C8, C7:C12, C8:C9, C9:N10, N10:C11, C11:C12

Angles: C1–C2–C3 125°, C2–C3–O4 113°, C3–O4–C5 115°, O4–C5–C6 124°, C5–C6–C7 129°, C6–C7–C8 125°, C6–C7–C12 119°, C8–C7–C12 116°, C7–C8–C9 119°, C8–C9–N10 125°, C9–N10–C11 116°, N10–C11–C12 124°, C7–C12–C11 120°

**O=CCOC(=S)C[C@@H]1CO1**

atom	x (Å)	y (Å)	z (Å)
O1	-2.135	-0.682	-0.720
C2	-1.657	-1.734	-1.053
C3	-0.170	-1.988	-1.161
O4	0.587	-0.891	-0.692
C5	0.689	-0.727	0.635
S6	0.123	-1.753	1.764
C7	1.348	0.587	0.933
C8	0.280	1.648	1.062
C9	-0.205	2.360	-0.112
O10	0.704	2.984	0.809
H11	-2.285	-2.596	-1.334
H12	0.080	-2.903	-0.622
H13	0.088	-2.105	-2.213
H14	1.907	0.508	1.862
H15	2.016	0.861	0.120
H16	-0.383	1.538	1.913
H17	-1.207	2.768	-0.112
H18	0.218	2.123	-1.079

Double bonds: O1=C2, C5=S6

Angles: O1–C2–C3 124°, C2–C3–O4 112°, C3–O4–C5 118°, O4–C5–S6 126°, O4–C5–C7 110°, S6–C5–C7 125°, C5–C7–C8 109°, C7–C8–C9 121°, C7–C8–O10 116°, C9–C8–O10 60°, C8–C9–O10 59°, C8–O10–C9 61°